## Electron affinities of radicals, calculated (isolated molecules, 298.15 K, ±0.5 kcal/mol)

radical: anion; electron affinity (kcal/mol)
- [CH2]C(=O)N1CCC(Cl)C1: [CH2-]C(=O)N1CCC(Cl)C1; 39.8
- C=CC(=O)[CH]COC: C=CC(=O)[CH-]COC; 51.0
- CSC=CC[S]: CSC=CC[S-]; 51.5